# Bond dissociation enthalpies, calculated (gas phase, 298.15 K, some bonds left out, machine-learned potential, ±0.5 kcal/mol)

## C=CC1CCCC(OC(C)=O)N1

{"bond": "C-H", "radicals_formed": "C=C[C]1CCCC(OC(C)=O)N1 + [H] (hydrogen atom)", "bond_dissociation_enthalpy_kcal_per_mol": 78.9}
{"bond": "C-O", "radicals_formed": "C=CC1CCC[CH]N1 + CC([O])=O", "bond_dissociation_enthalpy_kcal_per_mol": 87.8}
{"bond": "C-C", "radicals_formed": "C=CC1CCCC(O[C]=O)N1 + [CH3] (methyl radical)", "bond_dissociation_enthalpy_kcal_per_mol": 92.1}
{"bond": "C-C", "radicals_formed": "[CH]=C (vinyl radical) + CC(=O)OC1CCC[CH]N1", "bond_dissociation_enthalpy_kcal_per_mol": 93.2}
{"bond": "C-H", "radicals_formed": "C=CC1CCC[C](OC(C)=O)N1 + [H] (hydrogen atom)", "bond_dissociation_enthalpy_kcal_per_mol": 95.0}
{"bond": "N-H", "radicals_formed": "C=CC1CCCC(OC(C)=O)[N]1 + [H] (hydrogen atom)", "bond_dissociation_enthalpy_kcal_per_mol": 98.1}
{"bond": "C-H", "radicals_formed": "[CH2]C(=O)OC1CCCC(C=C)N1 + [H] (hydrogen atom)", "bond_dissociation_enthalpy_kcal_per_mol": 99.9}
{"bond": "C-H", "radicals_formed": "C=CC1C[CH]CC(OC(C)=O)N1 + [H] (hydrogen atom)", "bond_dissociation_enthalpy_kcal_per_mol": 99.9}
{"bond": "C-O", "radicals_formed": "C=CC1CCCC([O])N1 + C[C]=O (acetyl radical)", "bond_dissociation_enthalpy_kcal_per_mol": 100.2}
{"bond": "C-H", "radicals_formed": "C=CC1[CH]CCC(OC(C)=O)N1 + [H] (hydrogen atom)", "bond_dissociation_enthalpy_kcal_per_mol": 100.2}
{"bond": "C-H", "radicals_formed": "C=CC1CC[CH]C(OC(C)=O)N1 + [H] (hydrogen atom)", "bond_dissociation_enthalpy_kcal_per_mol": 102.7}
{"bond": "C-H", "radicals_formed": "C=[C]C1CCCC(OC(C)=O)N1 + [H] (hydrogen atom)", "bond_dissociation_enthalpy_kcal_per_mol": 108.0}
{"bond": "C-H", "radicals_formed": "[CH]=CC1CCCC(OC(C)=O)N1 + [H] (hydrogen atom)", "bond_dissociation_enthalpy_kcal_per_mol": 111.7}

## C=CC1CCCC(OC)N1

{"bond": "C-H", "radicals_formed": "C=C[C]1CCCC(OC)N1 + [H] (hydrogen atom)", "bond_dissociation_enthalpy_kcal_per_mol": 79.3}
{"bond": "C-O", "radicals_formed": "C=CC1CCCC([O])N1 + [CH3] (methyl radical)", "bond_dissociation_enthalpy_kcal_per_mol": 84.2}
{"bond": "C-O", "radicals_formed": "C=CC1CCC[CH]N1 + C[O] (methoxy radical)", "bond_dissociation_enthalpy_kcal_per_mol": 84.8}
{"bond": "C-H", "radicals_formed": "C=CC1CCC[C](OC)N1 + [H] (hydrogen atom)", "bond_dissociation_enthalpy_kcal_per_mol": 94.1}
{"bond": "C-C", "radicals_formed": "[CH]=C (vinyl radical) + COC1CCC[CH]N1", "bond_dissociation_enthalpy_kcal_per_mol": 96.7}
{"bond": "N-H", "radicals_formed": "C=CC1CCCC(OC)[N]1 + [H] (hydrogen atom)", "bond_dissociation_enthalpy_kcal_per_mol": 96.8}
{"bond": "C-H", "radicals_formed": "[CH2]OC1CCCC(C=C)N1 + [H] (hydrogen atom)", "bond_dissociation_enthalpy_kcal_per_mol": 98.7}
{"bond": "C-H", "radicals_formed": "C=CC1C[CH]CC(OC)N1 + [H] (hydrogen atom)", "bond_dissociation_enthalpy_kcal_per_mol": 100.5}
{"bond": "C-H", "radicals_formed": "C=CC1[CH]CCC(OC)N1 + [H] (hydrogen atom)", "bond_dissociation_enthalpy_kcal_per_mol": 102.1}
{"bond": "C-H", "radicals_formed": "C=CC1CC[CH]C(OC)N1 + [H] (hydrogen atom)", "bond_dissociation_enthalpy_kcal_per_mol": 102.8}
{"bond": "C-H", "radicals_formed": "C=[C]C1CCCC(OC)N1 + [H] (hydrogen atom)", "bond_dissociation_enthalpy_kcal_per_mol": 110.9}
{"bond": "C-H", "radicals_formed": "[CH]=CC1CCCC(OC)N1 + [H] (hydrogen atom)", "bond_dissociation_enthalpy_kcal_per_mol": 113.4}

## C=CC1CCCC(S)N1

{"bond": "C-S", "radicals_formed": "C=CC1CCC[CH]N1 + [SH] (sulfanyl radical)", "bond_dissociation_enthalpy_kcal_per_mol": 69.3}
{"bond": "C-H", "radicals_formed": "C=C[C]1CCCC(S)N1 + [H] (hydrogen atom)", "bond_dissociation_enthalpy_kcal_per_mol": 78.3}
{"bond": "S-H", "radicals_formed": "C=CC1CCCC([S])N1 + [H] (hydrogen atom)", "bond_dissociation_enthalpy_kcal_per_mol": 87.2}
{"bond": "C-H", "radicals_formed": "C=CC1CCC[C](S)N1 + [H] (hydrogen atom)", "bond_dissociation_enthalpy_kcal_per_mol": 88.5}
{"bond": "C-C", "radicals_formed": "[CH]=C (vinyl radical) + SC1CCC[CH]N1", "bond_dissociation_enthalpy_kcal_per_mol": 94.4}
{"bond": "N-H", "radicals_formed": "C=CC1CCCC(S)[N]1 + [H] (hydrogen atom)", "bond_dissociation_enthalpy_kcal_per_mol": 97.5}
{"bond": "C-H", "radicals_formed": "C=CC1C[CH]CC(S)N1 + [H] (hydrogen atom)", "bond_dissociation_enthalpy_kcal_per_mol": 99.0}
{"bond": "C-H", "radicals_formed": "C=CC1CC[CH]C(S)N1 + [H] (hydrogen atom)", "bond_dissociation_enthalpy_kcal_per_mol": 101.0}
{"bond": "C-H", "radicals_formed": "C=CC1[CH]CCC(S)N1 + [H] (hydrogen atom)", "bond_dissociation_enthalpy_kcal_per_mol": 101.6}
{"bond": "C-H", "radicals_formed": "C=[C]C1CCCC(S)N1 + [H] (hydrogen atom)", "bond_dissociation_enthalpy_kcal_per_mol": 109.3}
{"bond": "C-H", "radicals_formed": "[CH]=CC1CCCC(S)N1 + [H] (hydrogen atom)", "bond_dissociation_enthalpy_kcal_per_mol": 111.5}

## C=CC1CCCC(c2ccccc2)N1

{"bond": "C-H", "radicals_formed": "C=C[C]1CCCC(c2ccccc2)N1 + [H] (hydrogen atom)", "bond_dissociation_enthalpy_kcal_per_mol": 78.1}
{"bond": "C-H", "radicals_formed": "C=CC1CCC[C](c2ccccc2)N1 + [H] (hydrogen atom)", "bond_dissociation_enthalpy_kcal_per_mol": 82.6}
{"bond": "C-C", "radicals_formed": "[CH]=C (vinyl radical) + [CH]1CCCC(c2ccccc2)N1", "bond_dissociation_enthalpy_kcal_per_mol": 94.3}
{"bond": "N-H", "radicals_formed": "C=CC1CCCC(c2ccccc2)[N]1 + [H] (hydrogen atom)", "bond_dissociation_enthalpy_kcal_per_mol": 96.4}
{"bond": "C-C", "radicals_formed": "C=CC1CCC[CH]N1 + [c]1ccccc1 (phenyl radical)", "bond_dissociation_enthalpy_kcal_per_mol": 96.7}
{"bond": "C-H", "radicals_formed": "C=CC1C[CH]CC(c2ccccc2)N1 + [H] (hydrogen atom)", "bond_dissociation_enthalpy_kcal_per_mol": 99.0}
{"bond": "C-H", "radicals_formed": "C=CC1[CH]CCC(c2ccccc2)N1 + [H] (hydrogen atom)", "bond_dissociation_enthalpy_kcal_per_mol": 100.9}
{"bond": "C-H", "radicals_formed": "C=CC1CC[CH]C(c2ccccc2)N1 + [H] (hydrogen atom)", "bond_dissociation_enthalpy_kcal_per_mol": 101.0}
{"bond": "C-H", "radicals_formed": "C=[C]C1CCCC(c2ccccc2)N1 + [H] (hydrogen atom)", "bond_dissociation_enthalpy_kcal_per_mol": 109.2}
{"bond": "C-H", "radicals_formed": "[CH]=CC1CCCC(c2ccccc2)N1 + [H] (hydrogen atom)", "bond_dissociation_enthalpy_kcal_per_mol": 111.1}
{"bond": "C-H", "radicals_formed": "C=CC1CCCC(c2c[c]ccc2)N1 + [H] (hydrogen atom)", "bond_dissociation_enthalpy_kcal_per_mol": 112.3}
{"bond": "C-H", "radicals_formed": "C=CC1CCCC(c2[c]cccc2)N1 + [H] (hydrogen atom)", "bond_dissociation_enthalpy_kcal_per_mol": 112.5}
{"bond": "C-H", "radicals_formed": "C=CC1CCCC(c2cc[c]cc2)N1 + [H] (hydrogen atom)", "bond_dissociation_enthalpy_kcal_per_mol": 112.7}

## CC(=O)C1CCCC(C#N)N1

{"bond": "C-C", "radicals_formed": "C[C]=O (acetyl radical) + N#CC1CCC[CH]N1", "bond_dissociation_enthalpy_kcal_per_mol": 75.9}
{"bond": "C-H", "radicals_formed": "CC(=O)C1CCC[C](C#N)N1 + [H] (hydrogen atom)", "bond_dissociation_enthalpy_kcal_per_mol": 83.4}
{"bond": "C-C", "radicals_formed": "[CH3] (methyl radical) + N#CC1CCCC([C]=O)N1", "bond_dissociation_enthalpy_kcal_per_mol": 84.1}
{"bond": "C-H", "radicals_formed": "[CH2]C(=O)C1CCCC(C#N)N1 + [H] (hydrogen atom)", "bond_dissociation_enthalpy_kcal_per_mol": 96.0}
{"bond": "N-H", "radicals_formed": "CC(=O)C1CCCC(C#N)[N]1 + [H] (hydrogen atom)", "bond_dissociation_enthalpy_kcal_per_mol": 96.3}
{"bond": "C-H", "radicals_formed": "CC(=O)C1C[CH]CC(C#N)N1 + [H] (hydrogen atom)", "bond_dissociation_enthalpy_kcal_per_mol": 97.9}
{"bond": "C-H", "radicals_formed": "CC(=O)C1[CH]CCC(C#N)N1 + [H] (hydrogen atom)", "bond_dissociation_enthalpy_kcal_per_mol": 100.1}
{"bond": "C-H", "radicals_formed": "CC(=O)C1CC[CH]C(C#N)N1 + [H] (hydrogen atom)", "bond_dissociation_enthalpy_kcal_per_mol": 100.9}
{"bond": "C-C", "radicals_formed": "CC(=O)C1CCC[CH]N1 + [C]#N", "bond_dissociation_enthalpy_kcal_per_mol": 111.1}

## CC(=O)C1CCCC(C(C)(C)C)N1

{"bond": "C-C", "radicals_formed": "C[C]=O (acetyl radical) + CC(C)(C)C1CCC[CH]N1", "bond_dissociation_enthalpy_kcal_per_mol": 76.4}
{"bond": "C-C", "radicals_formed": "CC(=O)C1CCC[CH]N1 + C[C](C)C (tert-butyl radical)", "bond_dissociation_enthalpy_kcal_per_mol": 78.6}
{"bond": "C-C", "radicals_formed": "[CH3] (methyl radical) + CC(C)(C)C1CCCC([C]=O)N1", "bond_dissociation_enthalpy_kcal_per_mol": 83.6}
{"bond": "C-C", "radicals_formed": "C[C](C)C1CCCC(C(C)=O)N1 + [CH3] (methyl radical)", "bond_dissociation_enthalpy_kcal_per_mol": 86.6}
{"bond": "C-H", "radicals_formed": "CC(=O)C1CCC[C](C(C)(C)C)N1 + [H] (hydrogen atom)", "bond_dissociation_enthalpy_kcal_per_mol": 91.1}
{"bond": "N-H", "radicals_formed": "CC(=O)C1CCCC(C(C)(C)C)[N]1 + [H] (hydrogen atom)", "bond_dissociation_enthalpy_kcal_per_mol": 93.7}
{"bond": "C-H", "radicals_formed": "[CH2]C(=O)C1CCCC(C(C)(C)C)N1 + [H] (hydrogen atom)", "bond_dissociation_enthalpy_kcal_per_mol": 96.4}
{"bond": "C-H", "radicals_formed": "CC(=O)C1C[CH]CC(C(C)(C)C)N1 + [H] (hydrogen atom)", "bond_dissociation_enthalpy_kcal_per_mol": 98.9}
{"bond": "C-H", "radicals_formed": "CC(=O)C1[CH]CCC(C(C)(C)C)N1 + [H] (hydrogen atom)", "bond_dissociation_enthalpy_kcal_per_mol": 100.2}
{"bond": "C-H", "radicals_formed": "CC(=O)C1CC[CH]C(C(C)(C)C)N1 + [H] (hydrogen atom)", "bond_dissociation_enthalpy_kcal_per_mol": 100.5}
{"bond": "C-H", "radicals_formed": "[CH2]C(C)(C)C1CCCC(C(C)=O)N1 + [H] (hydrogen atom)", "bond_dissociation_enthalpy_kcal_per_mol": 101.5}